## Proton affinities, computed (gas phase, 298.15 K, ±0.6 kcal/mol)

### NN1C=CC=CC1

ion formed: atom, proton affinity (kcal/mol)
- N[NH+]1C=CC=CC1: N, 215.3
- [NH3+]N1C=CC=CC1: N, 207.8

### CN(C)CNc1cccc(N(C)C)c1

- CN(C)c1cccc(NC[NH+](C)C)c1: N, 235.7
- CN(C)CNc1cccc([NH+](C)C)c1: N, 233.5
- CN(C)C[NH2+]c1cccc(N(C)C)c1: N, 228.5

### NC(=O)c1cccc(C=CCCl)c1

- NC(=[OH+])c1cccc(C=CCCl)c1: O, 215.3